Calculated enthalpies of homolysis (isolated molecules, 298.15 K, some bonds left out, ±0.02 eV)

C=CC1CCC(CO)C1:

bond: radicals formed; enthalpy of homolysis (eV)
C-H: C=C[C]1CCC(CO)C1 + [H] (hydrogen atom); 3.531
C-C: C=CC1C[CH]CC1 + [CH2]O; 3.609
C-O: [CH2]C1CCC(C=C)C1 + [OH] (hydroxyl radical); 4.087
C-H: C=CC1CCC([CH]O)C1 + [H] (hydrogen atom); 4.121
C-H: C=CC1CC[C](CO)C1 + [H] (hydrogen atom); 4.170
C-H: C=CC1C[CH]C(CO)C1 + [H] (hydrogen atom); 4.194
C-H: C=CC1[CH]CC(CO)C1 + [H] (hydrogen atom); 4.200
C-H: C=CC1[CH]C(CO)CC1 + [H] (hydrogen atom); 4.212
C-C: [CH]=C (vinyl radical) + OCC1C[CH]CC1; 4.232
O-H: C=CC1CCC(C[O])C1 + [H] (hydrogen atom); 4.547
C-H: C=[C]C1CCC(CO)C1 + [H] (hydrogen atom); 4.679
C-H: [CH]=CC1CCC(CO)C1 + [H] (hydrogen atom); 4.820

C=Cc1cnno1:

C-H: C=[C]c1cnno1 + [H] (hydrogen atom); 4.604
C-H: [CH]=Cc1cnno1 + [H] (hydrogen atom); 4.907
C-H: C=Cc1[c]nno1 + [H] (hydrogen atom); 5.278

Nc1noc(F)c1N:

N-H: [NH]c1c(N)noc1F + [H] (hydrogen atom); 3.730
N-H: [NH]c1noc(F)c1N + [H] (hydrogen atom); 4.068
C-N: Nc1[c]c(F)on1 + [NH2] (amino radical); 4.733
C-N: [NH2] (amino radical) + Nc1[c]noc1F; 4.868
C-F: Nc1[c]onc1N + [F] (fluorine atom); 5.594

CN(C)C(O)Cl:

C-N: [CH3] (methyl radical) + C[N]C(O)Cl; 3.583
C-N: C[N]C + O[CH]Cl; 3.682
C-Cl: CN(C)[CH]O + [Cl] (chlorine atom); 3.712
C-H: [CH2]N(C)C(O)Cl + [H] (hydrogen atom); 4.119
C-H: CN(C)[C](O)Cl + [H] (hydrogen atom); 4.137
C-O: CN(C)[CH]Cl + [OH] (hydroxyl radical); 4.210

CC1COCCC1C#N:

C-H: CC1COCC[C]1C#N + [H] (hydrogen atom); 3.933
C-C: [CH3] (methyl radical) + N#CC1[CH]COCC1; 4.013
C-H: CC1CO[CH]CC1C#N + [H] (hydrogen atom); 4.174
C-H: CC1[CH]OCCC1C#N + [H] (hydrogen atom); 4.180
C-H: C[C]1COCCC1C#N + [H] (hydrogen atom); 4.314
C-H: CC1COC[CH]C1C#N + [H] (hydrogen atom); 4.408
C-H: [CH2]C1COCCC1C#N + [H] (hydrogen atom); 4.433
C-C: CC1[CH]CCOC1 + [C]#N; 5.217

CN1COCC(N)C1:

C-N: [CH3] (methyl radical) + NC1C[N]COC1; 3.534
C-N: CN1C[CH]COC1 + [NH2] (amino radical); 3.808
C-H: CN1[CH]C(N)COC1 + [H] (hydrogen atom); 4.008
C-H: CN1[CH]OCC(N)C1 + [H] (hydrogen atom); 4.012
C-H: [CH2]N1COCC(N)C1 + [H] (hydrogen atom); 4.027
C-H: CN1COC[C](N)C1 + [H] (hydrogen atom); 4.107
C-H: CN1CO[CH]C(N)C1 + [H] (hydrogen atom); 4.201
N-H: CN1COCC([NH])C1 + [H] (hydrogen atom); 4.376

C=C(C)C=CO:

O-H: C=C(C)C=C[O] + [H] (hydrogen atom); 3.349
C-H: [CH2]C(=C)C=CO + [H] (hydrogen atom); 3.903
C-C: C=[C]C=CO + [CH3] (methyl radical); 3.912
C-H: C=C(C)[C]=CO + [H] (hydrogen atom); 4.591
C-H: C=C(C)C=[C]O + [H] (hydrogen atom); 4.738
C-O: [CH]=CC(=C)C + [OH] (hydroxyl radical); 4.739
C-H: [CH]=C(C)C=CO + [H] (hydrogen atom); 4.752
C-C: C=[C]C + [CH]=CO; 4.967

CSCC(C)C(C)C:

C-S: C[S] + [CH2]C(C)C(C)C; 3.151
C-S: [CH3] (methyl radical) + CC(C)C(C)C[S]; 3.158
C-C: [CH2]SC + C[CH]C(C)C; 3.439
C-C: C[CH]CSC + C[CH]C (isopropyl radical); 3.619
C-C: CSC[CH]C(C)C + [CH3] (methyl radical); 3.730
C-C: C[CH]C(C)CSC + [CH3] (methyl radical); 3.786
C-H: CS[CH]C(C)C(C)C + [H] (hydrogen atom); 4.006
C-H: [CH2]SCC(C)C(C)C + [H] (hydrogen atom); 4.042
C-H: CSC[C](C)C(C)C + [H] (hydrogen atom); 4.131
C-H: CSCC(C)[C](C)C + [H] (hydrogen atom); 4.177
C-H: [CH2]C(C)C(C)CSC + [H] (hydrogen atom); 4.380
C-H: [CH2]C(CSC)C(C)C + [H] (hydrogen atom); 4.390